## Calculated bond dissociation enthalpies (gas phase, 298.15 K, ±1.9 kJ/mol)

### NC1CC(CO)C(=O)O1

bond: radicals formed; bond dissociation enthalpy (kJ/mol)
- O-H: NC1CC(C[O])C(=O)O1 + [H]; 449.0
- N-H: [NH]C1CC(CO)C(=O)O1 + [H]; 436.7
- C-H: NC1[CH]C(CO)C(=O)O1 + [H]; 420.2
- C-O: [CH2]C1CC(N)OC1=O + [OH]; 405.2
- C-H: N[C]1CC(CO)C(=O)O1 + [H]; 404.4
- C-H: NC1CC([CH]O)C(=O)O1 + [H]; 398.5
- C-H: NC1C[C](CO)C(=O)O1 + [H]; 393.5
- C-N: [NH2] + O=C1O[CH]CC1CO; 386.6
- C-C: NC1C[CH]C(=O)O1 + [CH2]O; 352.5

### NC1CC(Cl)OC1=O

- N-H: [NH]C1CC(Cl)OC1=O + [H]; 422.3
- C-H: NC1[CH]C(Cl)OC1=O + [H]; 419.2
- C-H: NC1C[C](Cl)OC1=O + [H]; 409.0
- C-Cl: NC1C[CH]OC1=O + [Cl]; 348.8
- C-N: [NH2] + O=C1[CH]CC(Cl)O1; 342.6
- C-H: N[C]1CC(Cl)OC1=O + [H]; 338.0

### NC1CC(F)C(=O)O1

- N-H: [NH]C1CC(F)C(=O)O1 + [H]; 438.0
- C-F: NC1C[CH]C(=O)O1 + [F]; 433.9
- C-H: NC1[CH]C(F)C(=O)O1 + [H]; 422.8
- C-H: N[C]1CC(F)C(=O)O1 + [H]; 404.3
- C-H: NC1C[C](F)C(=O)O1 + [H]; 391.1
- C-N: [NH2] + O=C1O[CH]CC1F; 386.6

### NC1CC(F)OC1=O

- C-F: NC1C[CH]OC1=O + [F]; 492.4
- C-H: NC1[CH]C(F)OC1=O + [H]; 426.7
- C-H: NC1C[C](F)OC1=O + [H]; 425.9
- N-H: [NH]C1CC(F)OC1=O + [H]; 422.2
- C-N: [NH2] + O=C1[CH]CC(F)O1; 341.7
- C-H: N[C]1CC(F)OC1=O + [H]; 338.3

### NC1CC(N)C(=O)O1

- N-H: [NH]C1CC(N)C(=O)O1 + [H]; 434.7
- C-H: NC1[CH]C(N)C(=O)O1 + [H]; 419.9
- N-H: [NH]C1CC(N)OC1=O + [H]; 419.7
- C-H: N[C]1CC(N)C(=O)O1 + [H]; 406.1
- C-N: [NH2] + NC1C[CH]OC1=O; 384.3
- C-N: NC1C[CH]C(=O)O1 + [NH2]; 341.3
- C-H: N[C]1CC(N)OC1=O + [H]; 338.8

### NC1CC(O)C(=O)O1

- O-H: NC1CC([O])C(=O)O1 + [H]; 451.2
- N-H: [NH]C1CC(O)C(=O)O1 + [H]; 439.2
- C-H: NC1[CH]C(O)C(=O)O1 + [H]; 426.0
- C-H: N[C]1CC(O)C(=O)O1 + [H]; 406.1
- C-N: [NH2] + O=C1O[CH]CC1O; 388.1
- C-O: NC1C[CH]C(=O)O1 + [OH]; 377.8
- C-H: NC1C[C](O)C(=O)O1 + [H]; 356.7

### NC1CC(S)C(=O)O1

- N-H: [NH]C1CC(S)C(=O)O1 + [H]; 435.0
- C-H: NC1[CH]C(S)C(=O)O1 + [H]; 418.4
- C-H: N[C]1CC(S)C(=O)O1 + [H]; 404.6
- C-N: [NH2] + O=C1O[CH]CC1S; 386.1
- S-H: NC1CC([S])C(=O)O1 + [H]; 369.8
- C-H: NC1C[C](S)C(=O)O1 + [H]; 351.4
- C-S: NC1C[CH]C(=O)O1 + [SH]; 285.9

### NC1CCC(=O)O1

- N-H: [NH]C1CCC(=O)O1 + [H]; 436.5
- C-H: NC1[CH]CC(=O)O1 + [H]; 416.4
- C-H: N[C]1CCC(=O)O1 + [H]; 402.3
- C-H: NC1C[CH]C(=O)O1 + [H]; 399.2
- C-N: [NH2] + O=C1CC[CH]O1; 383.5